**Geometry, calculated (isolated molecules, Å, at the energy minimum)**

CC(C)(C)/C(CC1CC1)=N\O, C9H17NO:

28
C9H17NO
C 1.7441 -0.5250 -1.0609
C 1.2744 -0.4663 0.3956
C 0.7250 -1.8444 0.7846
C 2.5073 -0.1238 1.2429
C 0.1746 0.5784 0.5799
C -0.4852 1.2451 -0.6038
C -1.5247 0.3626 -1.2593
C -2.8677 0.2446 -0.6031
C -2.7230 1.0122 -1.8902
N -0.3533 0.9490 1.6885
O 0.1580 0.2842 2.8211
H 0.9417 -0.7769 -1.7515
H 2.5103 -1.2956 -1.1480
H 2.1875 0.4191 -1.3771
H 1.4999 -2.5987 0.6386
H 0.4102 -1.8622 1.8243
H -0.1287 -2.1085 0.1590
H 2.2953 -0.1531 2.3054
H 2.8799 0.8699 0.9912
H 3.2964 -0.8439 1.0213
H -0.9838 2.1413 -0.2344
H 0.2587 1.5582 -1.3362
H -1.1577 -0.5275 -1.7513
H -3.3727 -0.7085 -0.6377
H -3.0120 0.8072 0.3076
H -2.7822 2.0896 -1.8410
H -3.1271 0.5752 -2.7904
H -0.3452 0.6978 3.5250

Rotational constants (GHz): 1.639, 0.760, 0.634

CC(=O)O[C@@H]1CCCC[C@H]1C#N, C9H13NO2:

25
C9H13NO2
C -3.6965 -1.0832 0.2801
C -2.3599 -0.9819 -0.3874
O -2.0595 -1.4752 -1.4427
O -1.5080 -0.2447 0.3588
C -0.2055 -0.0321 -0.2024
C 0.7180 -1.1881 0.1308
C 2.1355 -0.9063 -0.3576
C 2.6638 0.3969 0.2297
C 1.7358 1.5593 -0.0998
C 0.3126 1.2718 0.3965
C -0.5877 2.3801 0.0694
N -1.2824 3.2606 -0.2122
H -3.5836 -1.5483 1.2574
H -4.1026 -0.0854 0.4317
H -4.3633 -1.6714 -0.3396
H -0.3061 0.0699 -1.2839
H 0.7169 -1.3264 1.2155
H 0.3213 -2.0948 -0.3233
H 2.1350 -0.8386 -1.4488
H 2.7881 -1.7377 -0.0929
H 3.6641 0.6095 -0.1476
H 2.7469 0.2987 1.3158
H 1.7040 1.7164 -1.1804
H 2.0907 2.4864 0.3485
H 0.3222 1.1645 1.4845

Rotational constants (GHz): 1.293, 0.719, 0.508